Molecules relaxed and distorted, calculated positions (Å). Atoms in the order of the SMILES, hydrogens last

O=C(CC1CCC1)OO[N+](=O)[O-]

4.003 eV higher:
atom,x (Å),y (Å),z (Å)
O1,-1.961,0.909,1.297
C2,-0.872,1.345,0.891
C3,-0.184,1.420,-0.503
C4,0.442,0.046,-0.672
C5,0.924,-0.249,-2.227
C6,0.355,-1.792,-2.011
C7,-0.370,-1.231,-0.691
O8,0.037,1.749,1.853
O9,-0.281,1.563,3.083
N10,-0.315,0.330,3.578
O11,-0.749,0.162,4.747
O12,0.107,-0.543,2.735
H13,0.483,2.108,-0.562
H14,-1.042,1.466,-1.256
H15,1.238,-0.005,0.016
H16,0.194,0.094,-3.050
H17,1.961,0.115,-2.561
H18,1.432,-2.303,-1.552
H19,0.046,-2.316,-2.731
H20,-1.320,-1.055,-0.983
H21,-0.401,-1.800,0.110

Relaxed:
atom,x (Å),y (Å),z (Å)
O1,-1.934,0.962,1.251
C2,-0.855,1.330,0.916
C3,-0.260,1.364,-0.458
C4,0.468,0.052,-0.725
C5,0.895,-0.261,-2.175
C6,0.540,-1.739,-1.901
C7,-0.347,-1.259,-0.732
O8,0.128,1.739,1.823
O9,-0.353,1.658,3.139
N10,-0.271,0.242,3.588
O11,-0.669,0.153,4.704
O12,0.161,-0.546,2.809
H13,0.422,2.208,-0.550
H14,-1.083,1.487,-1.161
H15,1.320,-0.043,-0.051
H16,0.196,0.185,-2.884
H17,1.912,-0.016,-2.473
H18,1.406,-2.290,-1.539
H19,0.066,-2.304,-2.699
H20,-1.369,-1.072,-1.063
H21,-0.372,-1.848,0.181

[SiH3][C@H]1[C@@H]2[C@@H](c3cccs3)[C@H]12

Relaxed:
atom,x (Å),y (Å),z (Å)
Si1,-0.431,3.034,2.145
C2,-0.531,2.142,0.516
C3,0.457,1.045,0.234
C4,-0.333,0.290,-0.791
C5,-0.015,-1.143,-1.003
C6,1.198,-1.711,-1.281
C7,1.125,-3.121,-1.456
C8,-0.144,-3.598,-1.307
S9,-1.251,-2.340,-0.955
C10,-0.960,0.703,0.508
H11,-0.024,2.066,3.183
H12,-1.742,3.611,2.500
H13,0.559,4.126,2.079
H14,-0.840,2.737,-0.345
H15,1.331,0.736,0.778
H16,-0.643,0.837,-1.679
H17,2.108,-1.134,-1.359
H18,1.974,-3.748,-1.679
H19,-0.486,-4.616,-1.381
H20,-1.354,0.085,1.295

0.228 eV higher:
atom,x (Å),y (Å),z (Å)
Si1,-0.425,3.060,2.152
C2,-0.519,2.148,0.521
C3,0.451,1.046,0.219
C4,-0.327,0.289,-0.801
C5,0.013,-1.105,-1.005
C6,1.221,-1.715,-1.273
C7,1.130,-3.110,-1.471
C8,-0.137,-3.579,-1.307
S9,-1.256,-2.365,-0.929
C10,-0.969,0.705,0.518
H11,-0.016,2.078,3.181
H12,-1.776,3.629,2.487
H13,0.543,4.150,2.103
H14,-0.836,2.696,-0.377
H15,1.298,0.722,0.820
H16,-0.646,0.815,-1.643
H17,2.111,-1.156,-1.316
H18,2.003,-3.747,-1.677
H19,-0.483,-4.639,-1.389
H20,-1.360,0.064,1.266

C=CC[C@@H]1N[C@H]1c1ccco1

Relaxed:
atom,x (Å),y (Å),z (Å)
C1,2.264,3.499,-0.521
C2,2.033,2.258,-0.950
C3,0.671,1.667,-1.135
C4,0.482,0.450,-0.270
N5,1.094,-0.786,-0.777
C6,-0.378,-0.675,-0.705
C7,-1.120,-1.474,0.271
C8,-2.314,-2.117,0.219
C9,-2.500,-2.726,1.503
C10,-1.404,-2.411,2.230
O11,-0.547,-1.646,1.497
H12,1.448,4.173,-0.293
H13,3.269,3.873,-0.393
H14,2.867,1.601,-1.170
H15,0.538,1.361,-2.176
H16,-0.095,2.411,-0.902
H17,0.539,0.614,0.799
H18,1.407,-1.350,0.006
H19,-0.862,-0.607,-1.671
H20,-2.975,-2.154,-0.628
H21,-3.334,-3.320,1.833
H22,-1.088,-2.640,3.230

1.920 eV higher:
atom,x (Å),y (Å),z (Å)
C1,2.248,3.482,-0.527
C2,2.049,2.306,-0.861
C3,0.671,1.618,-1.113
C4,0.498,0.470,-0.326
N5,1.089,-0.836,-0.763
C6,-0.348,-0.686,-0.689
C7,-1.171,-1.484,0.261
C8,-2.379,-2.122,0.232
C9,-2.434,-2.710,1.504
C10,-1.466,-2.413,2.302
O11,-0.561,-1.666,1.520
H12,1.483,4.185,-0.266
H13,3.295,3.932,-0.401
H14,2.932,1.538,-1.194
H15,0.521,1.362,-2.144
H16,-0.136,2.392,-0.924
H17,0.543,0.605,0.806
H18,1.420,-1.293,-0.005
H19,-0.832,-0.619,-1.682
H20,-2.984,-2.198,-0.561
H21,-3.394,-3.293,1.895
H22,-1.111,-2.660,3.227